## Isomers, computed (gas phase, 298.15 K)

### C17H28N2OS (±0.3 kcal/mol)

| isomer | enthalpy above the lowest of these (kcal/mol) |
| --- | --- |
| CCn1c(O)cnc1[C@H](S)C[C@H]1CCC[C@@H]2CCC[C@@H]2C1 | 2.1 |
| CCn1c(O)cnc1[C@H](S)C[C@@H]1CCC[C@H]2CCC[C@H]2C1 | 0.4 |
| CCn1c(O)cnc1[C@H](S)C[C@H]1CCC[C@H]2CCC[C@H]2C1 | 0.2 |
| CCn1c(O)cnc1[C@H](S)C[C@H]1CCC[C@@H]2CCC[C@H]2C1 | 0.0 |

### C5H12N2O (±0.4 kcal/mol)

| isomer | enthalpy above the lowest of these (kcal/mol) |
| --- | --- |
| CO[C@H]1N[C@@H]1N(C)C | 41.7 |
| CO[C@H]1CCN(N)C1 | 34.2 |
| CN(/C=C/CO)CN | 19.8 |
| CN(C)[C@H](O)/C=C\N | 15.5 |
| NC[C@H]1C[C@H](N)CO1 | 5.8 |
| C=CCCC(N)(N)O | 0.0 |

### C16H22N2O3 (±0.3 kcal/mol)

| isomer | enthalpy above the lowest of these (kcal/mol) |
| --- | --- |
| O/N=C\c1c(CNC2CCOCC2)ccc2c1CCOC2 | 1.8 |
| O/N=C/c1c(CNC2CCOCC2)ccc2c1CCOC2 | 0.0 |

### C13H10N10O (±0.3 kcal/mol)

| isomer | enthalpy above the lowest of these (kcal/mol) |
| --- | --- |
| c1cc2c(nn1)[C@H]1N[C@@H](/N=N/c3cc4nncnc4nn3)OC[C@H]21 | 17.3 |
| c1cc2c(nn1)[C@H]1N[C@H](/N=N/c3cc4nncnc4nn3)OC[C@@H]21 | 0.0 |

### C12H13N9OS (±1 kcal/mol)

| isomer | enthalpy above the lowest of these (kcal/mol) |
| --- | --- |
| CN/C(=C(/C=C/c1ncnn1CO)c1nn[nH]n1)c1nccs1 | 12.0 |
| CNc1ncnnc1N[C@H](O)c1ncc2cnnc(SC)c2n1 | 0.0 |

### C8H8F3NO (±0.6 kcal/mol)

| isomer | enthalpy above the lowest of these (kcal/mol) |
| --- | --- |
| C#CN1CC[C@H](C(F)(F)F)CC1=O | 36.5 |
| C#C[C@H]1CCN(C(F)(F)F)C(=O)C1 | 34.8 |
| C/N=C(\Cc1ccco1)C(F)(F)F | 33.2 |
| FC(F)(F)Oc1ccc(C2CC2)[nH]1 | 30.1 |
| Nc1cccc(OCC(F)(F)F)c1 | 7.3 |
| NCOc1cccc(C(F)(F)F)c1 | 6.8 |
| OCNc1cccc(C(F)(F)F)c1 | 3.6 |
| N#C[C@H]1CCC(=O)[C@H](C(F)(F)F)C1 | 2.8 |
| Oc1cccc(NCC(F)(F)F)c1 | 2.5 |
| N#C[C@H]1C[C@H](C(F)(F)F)CCC1=O | 1.6 |
| N[C@H](OC(F)(F)F)c1ccccc1 | 1.1 |
| CCc1cccnc1OC(F)(F)F | 0.0 |

### C9H15BN4O2 (±0.3 kcal/mol)

| isomer | enthalpy above the lowest of these (kcal/mol) |
| --- | --- |
| CN(C)[C@H]1CCc2cnnnc2[C@H]1B(O)O | 0.4 |
| CN(C)[C@H]1CCc2cnnnc2[C@@H]1B(O)O | 0.0 |

### C12H17N7O2 (±0.9 kcal/mol)

| isomer | enthalpy above the lowest of these (kcal/mol) |
| --- | --- |
| OCCc1cc(NCc2cnn[nH]2)nc(CC/C=N\O)n1 | 23.0 |
| CC(C)(CC(=O)Nc1nnc[nH]1)c1nnncc1CCO | 11.1 |
| COC(=O)[C@H](N)Nc1nnn(CCCc2cccnc2)n1 | 0.0 |